Bonds broken and formed (computed, isolated molecules, 298.15 K, bond dissociation enthalpies in kcal/mol, machine-learned potential, ±0.5 kcal/mol):

C#CC(C)(C)CC=O + N → CC(C)(N)CC=O + C#C; broken C-C in C#CC(C)(C)CC=O 120.8, N-H in N 107.2; formed C-N in CC(C)(N)CC=O 85.9, C-H in C#C 133.2; ΔH 228.0 - 219.1 = 8.9 kcal/mol

COCCCCO + Cl → COCCl + CCCO; broken C-C in COCCCCO 88.6, Cl-H in Cl 103.0; formed C-Cl in COCCl 83.4, C-H in CCCO 101.5; ΔH 191.6 - 184.9 = 6.7 kcal/mol

CC=CC(=O)CCO + N → NCCO + CC=CC=O; broken C-C in CC=CC(=O)CCO 85.8, N-H in N 107.2; formed C-N in NCCO 88.1, C-H in CC=CC=O 90.2; ΔH 193.0 - 178.3 = 14.7 kcal/mol